One bond to hydrogen stretched or pressed, computed positions (Å) and forces (eV/Å, ±0.009). Atoms in the order of the SMILES, hydrogens last

molecule                       bond     relaxed length (Å)  length (Å)  force on H, away from its neighbour (eV/Å)  energy above the relaxed shape (eV)
C#CC[C@@H]1NC(=O)[C@H]1CC      C1–H11   1.062               0.933       7.506                                       0.426
C[S@@](=O)C/N=C\B(O)O          O9–H17   0.960               0.883       5.218                                       0.183
CC(=O)Oc1ccc(-c2ccc(F)cc2)cc1  C7–H22   1.081               1.405       -4.765                                      1.040
COCC[C@@](O)(C#N)c1ccc(N)cc1   C15–H29  1.083               0.951       6.735                                       0.389

C#CC[C@@H]1NC(=O)[C@H]1CC

atom x y z Fx Fy Fz
C1 0.666 3.860 -0.893 1.331 -7.087 2.461
C2 0.896 2.743 -0.503 -0.017 0.089 -0.029
C3 1.113 1.377 -0.031 -0.005 0.023 -0.002
C4 -0.182 0.580 -0.016 -0.005 0.005 -0.004
N5 -1.165 1.039 0.965 0.014 -0.049 0.024
C6 -1.226 -0.144 1.653 -0.019 0.025 -0.009
O7 -1.892 -0.519 2.582 0.012 0.004 -0.004
C8 -0.160 -0.774 0.741 0.027 0.001 0.011
C9 -0.598 -2.005 -0.024 -0.019 -0.017 0.005
C10 0.439 -2.446 -1.046 0.019 0.000 -0.014
H11 0.503 4.728 -1.194 -1.313 6.982 -2.423
H12 1.529 1.400 0.978 0.000 0.001 0.001
H13 1.836 0.875 -0.676 0.010 -0.005 -0.011
H14 -0.593 0.504 -1.024 0.000 -0.004 0.001
H15 -1.711 1.881 1.026 -0.014 0.024 -0.004
H16 0.784 -0.946 1.263 -0.013 -0.001 -0.002
H17 -1.549 -1.794 -0.520 -0.004 0.002 -0.004
H18 -0.792 -2.806 0.690 0.001 0.007 0.000
H19 0.630 -1.659 -1.777 0.000 0.004 -0.001
H20 0.108 -3.328 -1.591 -0.001 0.000 0.005
H21 1.385 -2.686 -0.561 -0.004 -0.003 0.003

C[S@@](=O)C/N=C\B(O)O

atom x y z Fx Fy Fz
C1 0.837 2.264 -1.356 -0.040 0.006 0.013
S2 0.523 1.760 0.337 0.022 0.001 -0.009
O3 -0.959 1.612 0.457 -0.018 -0.010 0.002
C4 1.173 0.074 0.141 -0.036 -0.015 -0.018
N5 1.038 -0.595 1.411 0.017 0.004 0.012
C6 0.029 -1.370 1.571 -0.009 0.025 -0.021
B7 -1.138 -1.745 0.550 0.104 0.007 0.095
O8 -1.854 -0.847 -0.150 -0.016 -0.027 -0.012
O9 -1.402 -3.077 0.438 3.877 1.012 3.151
H10 0.413 3.258 -1.467 0.007 -0.007 -0.004
H11 1.911 2.297 -1.526 0.029 -0.002 -0.006
H12 0.348 1.568 -2.035 0.001 0.006 0.005
H13 2.227 0.176 -0.114 0.017 0.004 -0.002
H14 0.622 -0.377 -0.693 0.016 0.013 0.014
H15 -0.005 -1.847 2.551 -0.003 -0.009 0.008
H16 -1.630 0.087 0.047 0.005 -0.003 0.004
H17 -2.076 -3.225 -0.113 -3.973 -1.005 -3.232

CC(=O)Oc1ccc(-c2ccc(F)cc2)cc1

atom x y z Fx Fy Fz
C1 -2.749 0.244 -4.973 0.009 -0.027 -0.010
C2 -2.457 0.189 -3.505 -0.055 0.014 0.017
O3 -3.269 0.139 -2.625 0.033 -0.004 -0.016
O4 -1.109 0.187 -3.300 0.017 0.007 0.041
C5 -0.642 0.118 -1.991 0.035 -0.038 0.009
C6 -0.991 1.070 -1.044 -0.136 0.300 0.228
C7 -0.433 0.992 0.225 -1.130 2.693 2.743
C8 0.473 -0.019 0.558 -0.071 0.272 0.347
C9 1.061 -0.094 1.911 0.052 -0.041 0.084
C10 1.259 -1.330 2.535 -0.001 0.018 -0.034
C11 1.813 -1.414 3.806 -0.010 -0.007 -0.008
C12 2.166 -0.243 4.451 0.001 -0.044 0.020
F13 2.701 -0.317 5.681 0.003 0.009 0.001
C14 1.986 0.998 3.872 0.013 0.029 0.005
C15 1.433 1.064 2.600 -0.006 0.015 -0.049
C16 0.809 -0.957 -0.420 -0.066 0.041 -0.086
C17 0.253 -0.894 -1.691 0.015 -0.031 -0.014
H18 -2.139 1.006 -5.449 -0.004 0.008 -0.006
H19 -3.804 0.443 -5.122 0.004 -0.002 0.002
H20 -2.491 -0.715 -5.420 -0.001 0.016 0.006
H21 -1.701 1.844 -1.290 0.013 -0.020 -0.012
H22 -0.813 1.932 1.198 1.275 -3.191 -3.301
H23 0.955 -2.236 2.029 0.003 0.003 0.011
H24 1.962 -2.364 4.298 -0.002 0.009 -0.002
H25 2.284 1.888 4.407 -0.001 -0.007 -0.006
H26 1.308 2.028 2.127 0.007 -0.027 0.012
H27 1.529 -1.731 -0.193 0.003 0.007 0.019
H28 0.517 -1.611 -2.454 0.004 -0.002 -0.003

COCC[C@@](O)(C#N)c1ccc(N)cc1

atom x y z Fx Fy Fz
C1 -4.158 0.702 -2.073 0.001 -0.006 -0.015
O2 -3.023 0.105 -1.478 -0.002 0.001 -0.004
C3 -2.760 0.642 -0.191 -0.012 -0.042 0.019
C4 -1.460 0.063 0.329 0.000 0.057 0.001
C5 -0.243 0.332 -0.578 0.028 -0.012 0.007
O6 -0.360 -0.363 -1.798 -0.036 0.008 -0.006
C7 -0.177 1.795 -0.848 -0.008 -0.009 0.009
N8 -0.184 2.936 -1.037 0.006 0.016 0.001
C9 1.031 -0.115 0.114 0.058 -0.116 0.011
C10 1.562 -1.373 -0.151 -0.017 0.001 -0.017
C11 2.689 -1.819 0.527 0.012 -0.015 -0.008
C12 3.310 -1.017 1.485 0.021 0.041 0.053
N13 4.410 -1.486 2.204 -0.040 0.009 -0.005
C14 2.773 0.245 1.750 0.001 -0.132 -0.073
C15 1.649 0.688 1.070 2.326 -5.944 -1.248
H16 -5.045 0.542 -1.454 0.007 0.001 -0.006
H17 -4.303 0.230 -3.040 0.000 0.001 0.012
H18 -4.005 1.775 -2.210 -0.003 0.006 0.008
H19 -3.581 0.389 0.488 0.008 0.009 -0.003
H20 -2.694 1.733 -0.256 0.002 0.018 -0.002
H21 -1.264 0.484 1.316 -0.003 -0.012 -0.016
H22 -1.534 -1.019 0.431 0.000 -0.026 0.005
H23 -1.286 -0.283 -2.068 0.022 -0.006 0.000
H24 1.100 -1.995 -0.901 -0.002 -0.014 -0.007
H25 3.095 -2.799 0.308 -0.009 0.011 0.002
H26 4.945 -2.190 1.727 0.022 -0.024 -0.011
H27 5.004 -0.762 2.571 0.007 0.006 0.001
H28 3.244 0.883 2.487 -0.003 0.011 0.003
H29 1.312 1.559 1.251 -2.386 6.164 1.292